Computed bond dissociation enthalpies (gas phase, 298.15 K, machine-learned potential, ±0.4 kcal/mol)

**NC(=O)C=C[N+](=O)[O-]**

| bond | radicals formed | bond dissociation enthalpy (kcal/mol) |
| --- | --- | --- |
| C-N | [CH]=CC(N)=O + O=[N+][O-] | 69.0 |
| C-N | [NH2] (amino radical) + O=[C]C=C[N+](=O)[O-] | 91.9 |
| C-C | N[C]=O + [CH]=C[N+](=O)[O-] | 99.7 |
| C-H | NC(=O)[C]=C[N+](=O)[O-] + [H] (hydrogen atom) | 113.0 |
| N-H | [NH]C(=O)C=C[N+](=O)[O-] + [H] (hydrogen atom) | 113.1 |
| C-H | NC(=O)C=[C][N+](=O)[O-] + [H] (hydrogen atom) | 117.0 |

**NC=CC(=O)O**

| bond | radicals formed | bond dissociation enthalpy (kcal/mol) |
| --- | --- | --- |
| N-H | [NH]C=CC(=O)O + [H] (hydrogen atom) | 95.7 |
| C-O | NC=C[C]=O + [OH] (hydroxyl radical) | 110.2 |
| C-H | N[C]=CC(=O)O + [H] (hydrogen atom) | 110.3 |
| O-H | NC=CC([O])=O + [H] (hydrogen atom) | 110.9 |
| C-N | [NH2] (amino radical) + [CH]=CC(=O)O | 112.4 |
| C-C | [CH]=CN + O=[C]O | 114.9 |
| C-H | NC=[C]C(=O)O + [H] (hydrogen atom) | 117.0 |

**NC=CC(F)(F)F**

| bond | radicals formed | bond dissociation enthalpy (kcal/mol) |
| --- | --- | --- |
| N-H | [NH]C=CC(F)(F)F + [H] (hydrogen atom) | 92.8 |
| C-N | [NH2] (amino radical) + [CH]=CC(F)(F)F | 106.4 |
| C-H | N[C]=CC(F)(F)F + [H] (hydrogen atom) | 109.1 |
| C-C | [CH]=CN + F[C](F)F | 113.2 |
| C-H | NC=[C]C(F)(F)F + [H] (hydrogen atom) | 115.7 |
| C-F | NC=C[C](F)F + [F] (fluorine atom) | 117.5 |